Distorted molecules, computed positions (Å) and forces (eV/Å, ±0.009). Atoms in the order of the SMILES, hydrogens last

OCC/C=C(/O)CS

Energy above the relaxed shape: 0.25 eV

atom  x (Å)  y (Å)  z (Å)  Fx (eV/Å)  Fy (eV/Å)  Fz (eV/Å)
O1    -0.01  1.48   1.61   -0.01      -0.01      0.01
C2    -0.98  1.85   0.65   0.01       0.02       0.00
C3    -1.46  0.66   -0.17  -0.01      0.00       0.00
C4    -0.40  0.11   -1.08  0.07       0.02       -0.15
C5    0.46   -0.88  -0.78  -0.56      0.03       0.75
O6    1.42   -1.32  -1.65  -0.05      -0.16      0.36
C7    0.46   -1.63  0.54   4.29       -1.67      -3.85
S8    2.02   -1.23  1.45   -0.30      0.11       0.31
H9    0.76   1.11   1.17   0.01       0.00       0.00
H10   -1.81  2.28   1.20   0.00       0.00       0.00
H11   -0.58  2.62   -0.02  0.00       0.00       0.00
H12   -2.31  0.97   -0.78  0.00       0.00       0.01
H13   -1.83  -0.10  0.52   -0.01      0.01       0.00
H14   -0.29  0.59   -2.05  -0.02      0.03       -0.01
H15   1.38   -0.79  -2.45  -0.04      0.01       0.06
H16   -0.30  -1.40  1.14   -2.84      0.86       2.20
H17   0.52   -2.72  0.28   -0.35      0.82       0.46
H18   2.89   -1.56  0.48   -0.19      -0.06      -0.13

Bond to hydrogen, length, relaxed length, force on H away from its neighbour:
O1–H9 0.96 0.96 0.01
C2–H10 1.08 1.08 0.00
C2–H11 1.10 1.10 0.00
C3–H12 1.09 1.09 -0.01
C3–H13 1.09 1.09 0.00
C4–H14 1.09 1.09 0.02
O6–H15 0.96 0.96 -0.04
C7–H16 1.00 1.08 3.69
C7–H17 1.12 1.09 -0.92
S8–H18 1.34 1.34 -0.01

CC=C=O

Energy above the relaxed shape: 0.09 eV

atom  x (Å)  y (Å)  z (Å)  Fx (eV/Å)  Fy (eV/Å)  Fz (eV/Å)
C1    0.70   -0.62  0.05   1.53       -1.59      1.00
C2    -0.55  0.11   0.31   -0.75      1.47       -0.69
C3    -0.88  1.20   -0.38  0.16       -1.38      0.55
O4    -1.22  2.10   -1.02  -0.07      0.69       -0.25
H5    1.35   -0.67  0.98   -0.70      0.08       -0.93
H6    0.53   -1.68  -0.25  0.09       0.92       0.13
H7    1.32   -0.14  -0.70  -0.05      0.03       -0.20
H8    -1.28  -0.20  1.02   -0.21      -0.22      0.39

Bond to hydrogen, length, relaxed length, force on H away from its neighbour:
C1–H5 1.14 1.09 -1.17
C1–H6 1.11 1.09 -0.92
C1–H7 1.09 1.08 0.12
C2–H8 1.06 1.08 0.47